## Effects of one substituent (calculated, gas phase, 298.15 K, ±2 kJ/mol)

### Bond dissociation enthalpy

substituent      molecule                       product                                bond dissociation enthalpy (kJ/mol)
phenyl           CC(C)c1cc(-c2ccccc2)n[nH]1     CC(C)c1[c]c(-c2ccccc2)n[nH]1 + [H]     500.3
ethyl            CCc1cc(C(C)C)[nH]n1            CCc1[c]c(C(C)C)[nH]n1 + [H]            500.6
H                CC(C)c1ccn[nH]1                CC(C)c1[c]cn[nH]1 + [H]                503.0
benzyl           CC(C)c1cc(Cc2ccccc2)n[nH]1     CC(C)c1[c]c(Cc2ccccc2)n[nH]1 + [H]     503.0
methylthio       CSc1cc(C(C)C)[nH]n1            CSc1[c]c(C(C)C)[nH]n1 + [H]            505.5
acetoxy          CC(=O)Oc1cc(C(C)C)[nH]n1       CC(=O)Oc1[c]c(C(C)C)[nH]n1 + [H]       505.7
ethynyl          C#Cc1cc(C(C)C)[nH]n1           C#Cc1[c]c(C(C)C)[nH]n1 + [H]           506.5
trifluoromethyl  CC(C)c1cc(C(F)(F)F)n[nH]1      CC(C)c1[c]c(C(F)(F)F)n[nH]1 + [H]      508.9
cyano            CC(C)c1cc(C#N)n[nH]1           CC(C)c1[c]c(C#N)n[nH]1 + [H]           509.2
carbamoyl        CC(C)c1cc(C(N)=O)n[nH]1        CC(C)c1[c]c(C(N)=O)n[nH]1 + [H]        510.4
methylsulfonyl   CC(C)c1cc(S(C)(=O)=O)n[nH]1    CC(C)c1[c]c(S(C)(=O)=O)n[nH]1 + [H]    512.6
nitro            CC(C)c1cc([N+](=O)[O-])n[nH]1  CC(C)c1[c]c([N+](=O)[O-])n[nH]1 + [H]  513.0

substituent      molecule                    product                             bond dissociation enthalpy (kJ/mol)
tert-butyl       CC(C)(C)CNS(=O)(=O)CC(N)=O  CC(C)(C)C[N]S(=O)(=O)CC(N)=O + [H]  425.7
vinyl            C=CCNS(=O)(=O)CC(N)=O       C=CC[N]S(=O)(=O)CC(N)=O + [H]       431.2
trifluoromethyl  NC(=O)CS(=O)(=O)NCC(F)(F)F  NC(=O)CS(=O)(=O)[N]CC(F)(F)F + [H]  433.2
cyclopropyl      NC(=O)CS(=O)(=O)NCC1CC1     NC(=O)CS(=O)(=O)[N]CC1CC1 + [H]     433.2
formyl           NC(=O)CS(=O)(=O)NCC=O       NC(=O)CS(=O)(=O)[N]CC=O + [H]       435.8
methylthio       CSCNS(=O)(=O)CC(N)=O        CSC[N]S(=O)(=O)CC(N)=O + [H]        436.3
methoxy          COCNS(=O)(=O)CC(N)=O        COC[N]S(=O)(=O)CC(N)=O + [H]        438.4
amino            NCNS(=O)(=O)CC(N)=O         NC[N]S(=O)(=O)CC(N)=O + [H]         439.8
aminomethyl      NCCNS(=O)(=O)CC(N)=O        NCC[N]S(=O)(=O)CC(N)=O + [H]        445.0
chloro           NC(=O)CS(=O)(=O)NCCl        NC(=O)CS(=O)(=O)[N]CCl + [H]        445.7
acetyl           CC(=O)CNS(=O)(=O)CC(N)=O    CC(=O)C[N]S(=O)(=O)CC(N)=O + [H]    447.5
acetamido        CC(=O)NCNS(=O)(=O)CC(N)=O   CC(=O)NC[N]S(=O)(=O)CC(N)=O + [H]   459.8

### Deprotonation enthalpy

substituent      molecule                        product                             deprotonation enthalpy (kJ/mol)
formyl           CC(=O)NC(O)C(=O)OCC=O           CC(=O)NC(O)C(=O)O[CH-]C=O           1423.0
nitro            CC(=O)NC(O)C(=O)OC[N+](=O)[O-]  CC(=O)NC(O)C(=O)O[CH-][N+](=O)[O-]  1423.8
methoxycarbonyl  COC(=O)COC(=O)C(O)NC(C)=O       COC(=O)[CH-]OC(=O)C(O)NC(C)=O       1469.5
acetyl           CC(=O)COC(=O)C(O)NC(C)=O        CC(=O)[CH-]OC(=O)C(O)NC(C)=O        1470.6
methylsulfonyl   CC(=O)NC(O)C(=O)OCS(C)(=O)=O    CC(=O)NC(O)C(=O)O[CH-]S(C)(=O)=O    1492.6
cyano            CC(=O)NC(O)C(=O)OCC#N           CC(=O)NC(O)C(=O)O[CH-]C#N           1496.1
carboxy          CC(=O)NC(O)C(=O)OCC(=O)O        CC(=O)NC(O)C(=O)O[CH-]C(=O)O        1501.4
carbamoyl        CC(=O)NC(O)C(=O)OCC(N)=O        CC(=O)NC(O)C(=O)O[CH-]C(N)=O        1505.8